**Reaction thermochemistry, calculated (gas phase, 298.15 K, ±0.6 kcal/mol)**

reaction	type	reaction enthalpy (kcal/mol)	Gibbs energy of reaction (kcal/mol)
C#CC + CC1CCO1 ⇌ CC#CC1CCO1 + C	reverse of the exchange of groups with methane	-2.4	-2.5
C#CC1CCO1 + CC ⇌ CC#CC1CCO1 + C	reverse of the exchange of groups with methane	-7.4	-7.6
CC=CC1CCO1 ⇌ CC#CC1CCO1 + [H][H]	reverse of the hydrogenation of the C#C bond to C=C	41.0	31.1
CC#CC1(Cl)CCO1 + Cl ⇌ CC#CC1CCO1 + ClCl	reverse of the chlorination of a saturated carbon	32.5	31.6
O=C=CC(Cl)C(F)(F)F + Cl ⇌ O=C=CCC(F)(F)F + ClCl	reverse of the chlorination of a saturated carbon	24.2	23.5
CCC=C=O + FC(F)F ⇌ O=C=CCC(F)(F)F + C	reverse of the exchange of groups with methane	-8.8	-7.1
C=C=O + CCC(F)(F)F ⇌ O=C=CCC(F)(F)F + C	reverse of the exchange of groups with methane	0.8	1.9
CC + CC(C)(C)[N+](=O)[O-] ⇌ CCC(C)(C)[N+](=O)[O-] + C	reverse of the exchange of groups with methane	-2.6	-1.8
CC(C)[N+](=O)[O-] + CCC ⇌ CCC(C)(C)[N+](=O)[O-] + C	reverse of the exchange of groups with methane	-5.8	-3.6
CCC(C)(C)N + 2 O ⇌ CCC(C)(C)[N+](=O)[O-] + 3 [H][H]	reverse of the reduction of the nitro group with hydrogen	101.6	98.2
CCC(C)(CCl)[N+](=O)[O-] + Cl ⇌ CCC(C)(C)[N+](=O)[O-] + ClCl	reverse of the chlorination of a saturated carbon	26.6	25.9
CC1CCCC(C2CC=CCC2)O1 ⇌ C=CC1CCCC(C)O1 + C=CC=C	reverse of the Diels-Alder reaction with 1,3-butadiene	40.2	25.4
CCC1CCCC(C)O1 ⇌ C=CC1CCCC(C)O1 + [H][H]	reverse of the hydrogenation of the C=C bond	31.6	23.0
CC1CCCC(CCCl)O1 ⇌ C=CC1CCCC(C)O1 + Cl	reverse of the addition of hydrogen chloride to the C=C bond	17.1	6.4
CC1CCCC(C(C)Br)O1 ⇌ C=CC1CCCC(C)O1 + Br	reverse of the addition of hydrogen bromide to the C=C bond	20.3	9.5